Bond strengths (computed, isolated molecules, 298.15 K, ±0.019 eV):

CCC=CF

| bond | radicals formed | bond dissociation enthalpy (eV) |
| --- | --- | --- |
| C-C | [CH3] + [CH2]C=CF | 3.253 |
| C-H | C[CH]C=CF + [H] | 3.670 |
| C-H | [CH2]CC=CF + [H] | 4.413 |
| C-C | [CH2]C + [CH]=CF | 4.504 |
| C-H | CC[C]=CF + [H] | 4.837 |
| C-H | CCC=[C]F + [H] | 4.901 |
| C-F | [CH]=CCC + [F] | 5.396 |

COC(C)CCN

| bond | radicals formed | bond dissociation enthalpy (eV) |
| --- | --- | --- |
| C-O | [CH3] + CC([O])CCN | 3.578 |
| C-C | [CH2]C(C)OC + [CH2]N | 3.600 |
| C-N | [CH2]CC(C)OC + [NH2] | 3.696 |
| C-C | C[CH]OC + [CH2]CN | 3.698 |
| C-C | CO[CH]CCN + [CH3] | 3.704 |
| C-O | C[O] + C[CH]CCN | 3.719 |
| C-H | COC(C)C[CH]N + [H] | 3.989 |
| C-H | CO[C](C)CCN + [H] | 4.080 |
| C-H | [CH2]OC(C)CCN + [H] | 4.129 |
| N-H | COC(C)CC[NH] + [H] | 4.267 |
| C-H | COC(C)[CH]CN + [H] | 4.320 |
| C-H | [CH2]C(CCN)OC + [H] | 4.414 |

COC(=O)CC(=O)SC

| bond | radicals formed | bond dissociation enthalpy (eV) |
| --- | --- | --- |
| C-S | COC(=O)C[C]=O + C[S] | 3.252 |
| C-C | [CH2]C(=O)OC + CS[C]=O | 3.311 |
| C-S | COC(=O)CC(=O)[S] + [CH3] | 3.343 |
| C-C | CO[C]=O + [CH2]C(=O)SC | 3.721 |
| C-O | [CH3] + CSC(=O)CC([O])=O | 3.858 |
| C-H | COC(=O)[CH]C(=O)SC + [H] | 4.126 |
| C-H | [CH2]SC(=O)CC(=O)OC + [H] | 4.162 |
| C-H | [CH2]OC(=O)CC(=O)SC + [H] | 4.333 |
| C-O | C[O] + CSC(=O)C[C]=O | 4.340 |